Computed bond dissociation enthalpy by substituent (isolated molecules, 298.15 K, machine-learned potential, ±2 kJ/mol)

| substituent | molecule | product | bond dissociation enthalpy (kJ/mol) |
| --- | --- | --- | --- |
| tert-butyl | CC(C)(C)c1cncc(S)c1 | CC(C)(C)c1cn[c]c(S)c1 + [H] | 447.7 |
| mercapto | Sc1cncc(S)c1 | Sc1[c]ncc(S)c1 + [H] | 451.3 |
| methyl | Cc1cncc(S)c1 | Cc1cn[c]c(S)c1 + [H] | 448.3 |
| acetyl | CC(=O)c1cncc(S)c1 | CC(=O)c1cn[c]c(S)c1 + [H] | 448.9 |
| ethynyl | C#Cc1cncc(S)c1 | C#Cc1cn[c]c(S)c1 + [H] | 449.6 |
| cyclopropyl | Sc1cncc(C2CC2)c1 | Sc1[c]ncc(C2CC2)c1 + [H] | 449.3 |
| carbamoyl | NC(=O)c1cncc(S)c1 | NC(=O)c1cn[c]c(S)c1 + [H] | 449.6 |
| hydroxymethyl | OCc1cncc(S)c1 | OCc1cn[c]c(S)c1 + [H] | 448.4 |
| aminomethyl | NCc1cncc(S)c1 | NCc1cn[c]c(S)c1 + [H] | 448.3 |
| isopropyl | CC(C)c1cncc(S)c1 | CC(C)c1cn[c]c(S)c1 + [H] | 448.3 |
| ethyl | CCc1cncc(S)c1 | CCc1cn[c]c(S)c1 + [H] | 448.6 |
| acetoxy | CC(=O)Oc1cncc(S)c1 | CC(=O)Oc1cn[c]c(S)c1 + [H] | 451.5 |
| hydroxy | Oc1cncc(S)c1 | Oc1cn[c]c(S)c1 + [H] | 452.8 |
| phenyl | Sc1cncc(-c2ccccc2)c1 | Sc1[c]ncc(-c2ccccc2)c1 + [H] | 449.2 |
| methoxycarbonyl | COC(=O)c1cncc(S)c1 | COC(=O)c1cn[c]c(S)c1 + [H] | 448.7 |
| trifluoromethyl | FC(F)(F)c1cncc(S)c1 | FC(F)(F)c1cn[c]c(S)c1 + [H] | 449.3 |
| cyano | N#Cc1cncc(S)c1 | N#Cc1cn[c]c(S)c1 + [H] | 450.5 |
| chloro | Sc1cncc(Cl)c1 | Sc1[c]ncc(Cl)c1 + [H] | 451.5 |
| vinyl | C=Cc1cncc(S)c1 | C=Cc1cn[c]c(S)c1 + [H] | 449.1 |
| formyl | O=Cc1cncc(S)c1 | O=Cc1cn[c]c(S)c1 + [H] | 449.0 |
| dimethylamino | CN(C)c1cncc(S)c1 | CN(C)c1cn[c]c(S)c1 + [H] | 452.5 |
| bromo | Sc1cncc(Br)c1 | Sc1[c]ncc(Br)c1 + [H] | 451.1 |
| methoxy | COc1cncc(S)c1 | COc1cn[c]c(S)c1 + [H] | 451.3 |
| benzyl | Sc1cncc(Cc2ccccc2)c1 | Sc1[c]ncc(Cc2ccccc2)c1 + [H] | 448.4 |
| amino | Nc1cncc(S)c1 | Nc1cn[c]c(S)c1 + [H] | 452.6 |
| H | 3-mercaptopyridine, Sc1cccnc1 | Sc1[c]nccc1 + [H] | 447.7 |
| fluoro | Fc1cncc(S)c1 | Fc1cn[c]c(S)c1 + [H] | 452.6 |
| acetamido | CC(=O)Nc1cncc(S)c1 | CC(=O)Nc1cn[c]c(S)c1 + [H] | 454.3 |
| carboxy | O=C(O)c1cncc(S)c1 | O=C(O)c1cn[c]c(S)c1 + [H] | 448.8 |
| methylsulfonyl | CS(=O)(=O)c1cncc(S)c1 | CS(=O)(=O)c1cn[c]c(S)c1 + [H] | 449.7 |
| methylthio | CSc1cncc(S)c1 | CSc1cn[c]c(S)c1 + [H] | 450.3 |
| nitro | O=[N+]([O-])c1cncc(S)c1 | O=[N+]([O-])c1cn[c]c(S)c1 + [H] | 451.6 |

| substituent | molecule | product | bond dissociation enthalpy (kJ/mol) |
| --- | --- | --- | --- |
| nitro | COC(NC(=O)c1ccccc1)[N+](=O)[O-] | COC(NC(=O)c1[c]cccc1)[N+](=O)[O-] + [H] | 466.6 |
| cyclopropyl | COC(NC(=O)c1ccccc1)C1CC1 | COC(NC(=O)c1[c]cccc1)C1CC1 + [H] | 463.1 |
| ethyl | CCC(NC(=O)c1ccccc1)OC | CCC(NC(=O)c1[c]cccc1)OC + [H] | 463.1 |
| amino | COC(N)NC(=O)c1ccccc1 | COC(N)NC(=O)c1[c]cccc1 + [H] | 464.7 |
| acetamido | COC(NC(C)=O)NC(=O)c1ccccc1 | COC(NC(C)=O)NC(=O)c1[c]cccc1 + [H] | 467.6 |
| cyano | COC(C#N)NC(=O)c1ccccc1 | COC(C#N)NC(=O)c1[c]cccc1 + [H] | 463.5 |
| methoxy | COC(NC(=O)c1ccccc1)OC | COC(NC(=O)c1[c]cccc1)OC + [H] | 463.7 |
| phenyl | COC(NC(=O)c1ccccc1)c1ccccc1 | COC(NC(=O)c1[c]cccc1)c1ccccc1 + [H] | 463.5 |
| methylthio | COC(NC(=O)c1ccccc1)SC | COC(NC(=O)c1[c]cccc1)SC + [H] | 463.4 |
| acetoxy | COC(NC(=O)c1ccccc1)OC(C)=O | COC(NC(=O)c1[c]cccc1)OC(C)=O + [H] | 466.7 |
| bromo | COC(Br)NC(=O)c1ccccc1 | COC(Br)NC(=O)c1[c]cccc1 + [H] | 472.6 |
| hydroxy | COC(O)NC(=O)c1ccccc1 | COC(O)NC(=O)c1[c]cccc1 + [H] | 465.7 |
| methyl | COC(C)NC(=O)c1ccccc1 | COC(C)NC(=O)c1[c]cccc1 + [H] | 462.6 |
| dimethylamino | COC(NC(=O)c1ccccc1)N(C)C | COC(NC(=O)c1[c]cccc1)N(C)C + [H] | 464.0 |
| tert-butyl | COC(NC(=O)c1ccccc1)C(C)(C)C | COC(NC(=O)c1[c]cccc1)C(C)(C)C + [H] | 463.0 |
| carbamoyl | COC(NC(=O)c1ccccc1)C(N)=O | COC(NC(=O)c1[c]cccc1)C(N)=O + [H] | 466.0 |
| fluoro | COC(F)NC(=O)c1ccccc1 | COC(F)NC(=O)c1[c]cccc1 + [H] | 464.1 |
| vinyl | C=CC(NC(=O)c1ccccc1)OC | C=CC(NC(=O)c1[c]cccc1)OC + [H] | 463.6 |
| isopropyl | COC(NC(=O)c1ccccc1)C(C)C | COC(NC(=O)c1[c]cccc1)C(C)C + [H] | 462.8 |
| aminomethyl | COC(CN)NC(=O)c1ccccc1 | COC(CN)NC(=O)c1[c]cccc1 + [H] | 472.5 |
| methylsulfonyl | COC(NC(=O)c1ccccc1)S(C)(=O)=O | COC(NC(=O)c1[c]cccc1)S(C)(=O)=O + [H] | 460.5 |
| trifluoromethyl | COC(NC(=O)c1ccccc1)C(F)(F)F | COC(NC(=O)c1[c]cccc1)C(F)(F)F + [H] | 462.8 |
| mercapto | COC(S)NC(=O)c1ccccc1 | COC(S)NC(=O)c1[c]cccc1 + [H] | 473.6 |
| methoxycarbonyl | COC(=O)C(NC(=O)c1ccccc1)OC | COC(=O)C(NC(=O)c1[c]cccc1)OC + [H] | 464.4 |
| hydroxymethyl | COC(CO)NC(=O)c1ccccc1 | COC(CO)NC(=O)c1[c]cccc1 + [H] | 464.3 |
| chloro | COC(Cl)NC(=O)c1ccccc1 | COC(Cl)NC(=O)c1[c]cccc1 + [H] | 464.4 |
| carboxy | COC(NC(=O)c1ccccc1)C(=O)O | COC(NC(=O)c1[c]cccc1)C(=O)O + [H] | 466.5 |
| ethynyl | C#CC(NC(=O)c1ccccc1)OC | C#CC(NC(=O)c1[c]cccc1)OC + [H] | 463.8 |
| acetyl | COC(NC(=O)c1ccccc1)C(C)=O | COC(NC(=O)c1[c]cccc1)C(C)=O + [H] | 465.0 |
| H | COCNC(=O)c1ccccc1 | COCNC(=O)c1[c]cccc1 + [H] | 462.5 |
| formyl | COC(C=O)NC(=O)c1ccccc1 | COC(C=O)NC(=O)c1[c]cccc1 + [H] | 465.2 |

| substituent | molecule | product | bond dissociation enthalpy (kJ/mol) |
| --- | --- | --- | --- |
| dimethylamino | CN(C)c1ccc2cccc(Cl)c2c1 | CN(C)c1ccc2[c]ccc(Cl)c2c1 + [H] | 474.4 |
| formyl | O=Cc1ccc2cccc(Cl)c2c1 | O=Cc1ccc2[c]ccc(Cl)c2c1 + [H] | 476.7 |
| methylsulfonyl | CS(=O)(=O)c1ccc2cccc(Cl)c2c1 | CS(=O)(=O)c1ccc2[c]ccc(Cl)c2c1 + [H] | 477.0 |
| bromo | Clc1cccc2ccc(Br)cc12 | Clc1cc[c]c2ccc(Br)cc12 + [H] | 476.4 |
| benzyl | Clc1cccc2ccc(Cc3ccccc3)cc12 | Clc1cc[c]c2ccc(Cc3ccccc3)cc12 + [H] | 475.4 |
| trifluoromethyl | FC(F)(F)c1ccc2cccc(Cl)c2c1 | FC(F)(F)c1ccc2[c]ccc(Cl)c2c1 + [H] | 476.8 |
| chloro | Clc1ccc2cccc(Cl)c2c1 | Clc1ccc2[c]ccc(Cl)c2c1 + [H] | 476.2 |
| hydroxy | Oc1ccc2cccc(Cl)c2c1 | Oc1ccc2[c]ccc(Cl)c2c1 + [H] | 475.4 |
| carbamoyl | NC(=O)c1ccc2cccc(Cl)c2c1 | NC(=O)c1ccc2[c]ccc(Cl)c2c1 + [H] | 476.5 |
| isopropyl | CC(C)c1ccc2cccc(Cl)c2c1 | CC(C)c1ccc2[c]ccc(Cl)c2c1 + [H] | 475.3 |
| cyano | N#Cc1ccc2cccc(Cl)c2c1 | N#Cc1ccc2[c]ccc(Cl)c2c1 + [H] | 477.2 |
| amino | Nc1ccc2cccc(Cl)c2c1 | Nc1ccc2[c]ccc(Cl)c2c1 + [H] | 474.7 |
| ethyl | CCc1ccc2cccc(Cl)c2c1 | CCc1ccc2[c]ccc(Cl)c2c1 + [H] | 475.3 |
| methoxycarbonyl | COC(=O)c1ccc2cccc(Cl)c2c1 | COC(=O)c1ccc2[c]ccc(Cl)c2c1 + [H] | 476.3 |
| H | 1-chloronaphthalene, Clc1cccc2ccccc12 | Clc1cc[c]c2ccccc12 + [H] | 475.5 |
| aminomethyl | NCc1ccc2cccc(Cl)c2c1 | NCc1ccc2[c]ccc(Cl)c2c1 + [H] | 475.3 |
| phenyl | Clc1cccc2ccc(-c3ccccc3)cc12 | Clc1cc[c]c2ccc(-c3ccccc3)cc12 + [H] | 475.5 |
| carboxy | O=C(O)c1ccc2cccc(Cl)c2c1 | O=C(O)c1ccc2[c]ccc(Cl)c2c1 + [H] | 476.6 |
| ethynyl | C#Cc1ccc2cccc(Cl)c2c1 | C#Cc1ccc2[c]ccc(Cl)c2c1 + [H] | 476.1 |
| tert-butyl | CC(C)(C)c1ccc2cccc(Cl)c2c1 | CC(C)(C)c1ccc2[c]ccc(Cl)c2c1 + [H] | 475.3 |
| nitro | O=[N+]([O-])c1ccc2cccc(Cl)c2c1 | O=[N+]([O-])c1ccc2[c]ccc(Cl)c2c1 + [H] | 477.3 |
| methyl | Cc1ccc2cccc(Cl)c2c1 | Cc1ccc2[c]ccc(Cl)c2c1 + [H] | 475.2 |
| methylthio | CSc1ccc2cccc(Cl)c2c1 | CSc1ccc2[c]ccc(Cl)c2c1 + [H] | 475.5 |
| acetyl | CC(=O)c1ccc2cccc(Cl)c2c1 | CC(=O)c1ccc2[c]ccc(Cl)c2c1 + [H] | 476.5 |
| hydroxymethyl | OCc1ccc2cccc(Cl)c2c1 | OCc1ccc2[c]ccc(Cl)c2c1 + [H] | 475.7 |
| acetoxy | CC(=O)Oc1ccc2cccc(Cl)c2c1 | CC(=O)Oc1ccc2[c]ccc(Cl)c2c1 + [H] | 475.9 |
| mercapto | Sc1ccc2cccc(Cl)c2c1 | Sc1ccc2[c]ccc(Cl)c2c1 + [H] | 475.8 |
| vinyl | C=Cc1ccc2cccc(Cl)c2c1 | C=Cc1ccc2[c]ccc(Cl)c2c1 + [H] | 475.7 |
| acetamido | CC(=O)Nc1ccc2cccc(Cl)c2c1 | CC(=O)Nc1ccc2[c]ccc(Cl)c2c1 + [H] | 475.7 |
| cyclopropyl | Clc1cccc2ccc(C3CC3)cc12 | Clc1cc[c]c2ccc(C3CC3)cc12 + [H] | 475.1 |
| fluoro | Fc1ccc2cccc(Cl)c2c1 | Fc1ccc2[c]ccc(Cl)c2c1 + [H] | 475.9 |
| methoxy | COc1ccc2cccc(Cl)c2c1 | COc1ccc2[c]ccc(Cl)c2c1 + [H] | 475.2 |